Acidities of ONc1ncon1, computed (isolated molecules, 298.15 K, ±1.8 kJ/mol)

ion formed: atom, deprotonation enthalpy (kJ/mol)
O[N-]c1ncon1: N, 1454.6
[O-]Nc1ncon1: O, 1496.1